Computed bonds broken and formed (isolated molecules, 298.15 K, bond dissociation enthalpies in kJ/mol, machine-learned potential, ±2 kJ/mol)

CCOC1CCCCC1C(=O)O + chloromethane (CCl) -> methane (C) + CCOC1CCC(Cl)CC1C(=O)O
Broken: H-C in CCOC1CCCCC1C(=O)O 416.6, C-Cl in chloromethane (CCl) 349.7
Formed: H-C in methane (C) 438.0, C-Cl in CCOC1CCC(Cl)CC1C(=O)O 358.6
ΔH = 766.3 - 796.6 = -30.3 kJ/mol